A distorted molecule, calculated positions (Å) and forces (eV/Å, ±0.009). Atoms in the order of the SMILES, hydrogens last

CC(C)/C(O)=C\C(=O)CF

Energy above the relaxed shape: 5.03 eV

atom,x (Å),y (Å),z (Å),Fx (eV/Å),Fy (eV/Å),Fz (eV/Å)
C1,0.75,-2.30,-0.37,5.28,3.45,-7.80
C2,0.12,-1.26,0.25,0.67,3.70,5.50
C3,0.16,-1.59,1.94,8.66,0.46,-6.03
C4,0.91,0.00,0.05,-6.45,2.25,-0.61
O5,2.19,-0.05,0.24,1.67,4.81,-1.44
C6,0.12,1.21,-0.30,7.85,-2.24,0.75
C7,-1.21,1.41,-0.52,-0.45,3.33,0.27
O8,-2.11,0.66,-0.28,-2.70,-1.90,0.15
C9,-1.58,2.87,-0.96,-3.19,-1.31,-0.88
F10,-0.56,3.68,-1.34,0.64,0.55,0.41
H11,0.73,-2.16,-1.72,0.22,0.02,3.53
H12,1.80,-2.45,-0.18,0.65,0.39,0.38
H13,0.37,-3.13,-0.37,-4.40,-8.63,0.71
H14,-0.91,-1.08,0.17,-1.22,0.11,-1.10
H15,-0.32,-2.42,1.94,-3.00,-5.47,0.92
H16,-0.22,-0.80,2.28,-3.30,5.89,3.50
H17,1.32,-1.62,2.11,-2.27,-0.44,0.30
H18,2.44,0.99,-0.04,-0.16,-3.92,1.25
H19,0.80,2.08,-0.49,-0.78,-0.58,0.18
H20,-2.38,3.36,-0.31,1.81,-0.47,-0.14
H21,-2.21,2.70,-1.86,0.47,0.00,0.14